**Computed conformers (isolated molecules, atoms numbered as in the SMILES, hydrogens last, ±0.1 kcal/mol)**

**CCOc1cnsc1C#CC[P@](C)c1ccnc(Cl)c1**

conformer: shape, relative energy (kcal/mol)
1: C1-C2-O3-C4 -178°; C2-O3-C4-C5 -3°; C10-C11-P12-C13 55°; C11-P12-C14-C15 -87°, 0.00
2: C1-C2-O3-C4 -177°; C2-O3-C4-C5 -4°; C10-C11-P12-C13 52°; C11-P12-C14-C15 -87°, 0.17
3: C1-C2-O3-C4 -178°; C2-O3-C4-C5 125°; C10-C11-P12-C13 53°; C11-P12-C14-C15 103°, 1.65
4: C1-C2-O3-C4 179°; C2-O3-C4-C5 2°; C10-C11-P12-C13 48°; C11-P12-C14-C15 166°, 1.82
5: C1-C2-O3-C4 180°; C2-O3-C4-C5 1°; C10-C11-P12-C13 55°; C11-P12-C14-C15 -78°, 2.91

**CS(=O)(=O)/C=C/C=N/C(F)F**

1: C1-S2-C5-C6 -114°; C5-C6-C7-N8 -179°; C7-N8-C9-F10 -129°, 0.00
2: C1-S2-C5-C6 115°; C5-C6-C7-N8 179°; C7-N8-C9-F10 -127°, 0.21

**CS(=O)(=O)/C=C/C=N\C(F)F**

1: C1-S2-C5-C6 -112°; C5-C6-C7-N8 -179°; C7-N8-C9-F10 61°, 0.00
2: C1-S2-C5-C6 -115°; C5-C6-C7-N8 179°; C7-N8-C9-F10 -178°, 0.02
3: C1-S2-C5-C6 -118°; C5-C6-C7-N8 -179°; C7-N8-C9-F10 -176°, 0.49
4: C1-S2-C5-C6 113°; C5-C6-C7-N8 177°; C7-N8-C9-F10 -59°, 0.75